Conformers (calculated, isolated molecules, atoms numbered as in the SMILES, hydrogens last, ±0.1 kcal/mol)

CC(=O)N[C@@H]1S[C@@H]1CO[C@@H]1CC[C@H]2N[C@@H]3CCCC[C@@H]3[C@H](F)[C@@H]21:

conformer: shape | relative energy (kcal/mol)
1: C1-C2-N4-C5 -180°; C2-N4-C5-S6 -116°; S6-C7-C8-O9 -39°; C7-C8-O9-C10 172°; C8-O9-C10-C11 -153°; C12 on C13 equatorial; C16 on C15 axial; C19 on C20 equatorial; F22 on C21 axial; C10 on C23 equatorial; N14 on C15 equatorial; C21 on C20 axial; hydrogen bond N4-H···O9 2.03 Å | 0.00
2: C1-C2-N4-C5 21°; C2-N4-C5-S6 160°; S6-C7-C8-O9 -155°; C7-C8-O9-C10 155°; C8-O9-C10-C11 -161°; C12 on C13 equatorial; C16 on C15 axial; C19 on C20 equatorial; F22 on C21 axial; C10 on C23 equatorial; N14 on C15 equatorial; C21 on C20 axial | 2.91
3: C1-C2-N4-C5 174°; C2-N4-C5-S6 179°; S6-C7-C8-O9 -164°; C7-C8-O9-C10 169°; C8-O9-C10-C11 -80°; C12 on C13 equatorial; C16 on C15 axial; C19 on C20 equatorial; F22 on C21 axial; C10 on C23 equatorial; N14 on C15 equatorial; C21 on C20 axial | 3.06
4: C1-C2-N4-C5 176°; C2-N4-C5-S6 -112°; S6-C7-C8-O9 -46°; C7-C8-O9-C10 135°; C8-O9-C10-C11 -69°; hydrogen bond N4-H···O9 2.02 Å | 3.35

CC(=O)N[C@@H]1S[C@@H]2CCN(C(=O)CC(N)=O)C[C@H]2[C@@H]1OC(F)(F)F:

1: C1-C2-N4-C5 -179°; C2-N4-C5-S6 -146°; C9-N10-C11-O12 9°; N10-C11-C13-C14 73°; C11-C13-C14-N15 -159° | 0.00
2: C1-C2-N4-C5 -180°; C2-N4-C5-S6 -146°; C9-N10-C11-O12 -173°; N10-C11-C13-C14 178°; C11-C13-C14-N15 -8°; hydrogen bond N15-H···O12 1.88 Å | 0.76
3: C1-C2-N4-C5 25°; C2-N4-C5-S6 -176°; C9-N10-C11-O12 7°; N10-C11-C13-C14 83°; C11-C13-C14-N15 51°; hydrogen bond N15-H···O3 2.12 Å | 1.09
4: C1-C2-N4-C5 -179°; C2-N4-C5-S6 -111°; C9-N10-C11-O12 -172°; N10-C11-C13-C14 175°; C11-C13-C14-N15 2°; hydrogen bond N15-H···O12 1.87 Å | 1.14
5: C1-C2-N4-C5 -179°; C2-N4-C5-S6 63°; C9-N10-C11-O12 7°; N10-C11-C13-C14 -85°; C11-C13-C14-N15 -62° | 2.19

CC(=O)N[C@@H]1S[C@H]2CCN(C(=O)CC(N)=O)C[C@@H]2[C@@H]1OC(F)(F)F:

1: C1-C2-N4-C5 -174°; C2-N4-C5-S6 -153°; C9-N10-C11-O12 159°; N10-C11-C13-C14 89°; C11-C13-C14-N15 60° | 0.00
2: C1-C2-N4-C5 -173°; C2-N4-C5-S6 -156°; C9-N10-C11-O12 -3°; N10-C11-C13-C14 85°; C11-C13-C14-N15 61° | 1.51
3: C1-C2-N4-C5 -173°; C2-N4-C5-S6 -158°; C9-N10-C11-O12 -4°; N10-C11-C13-C14 175°; C11-C13-C14-N15 8°; hydrogen bond N15-H···O12 1.87 Å | 1.85
4: C1-C2-N4-C5 -174°; C2-N4-C5-S6 -157°; C9-N10-C11-O12 -2°; N10-C11-C13-C14 173°; C11-C13-C14-N15 8°; hydrogen bond N15-H···O12 1.87 Å | 1.90
5: C1-C2-N4-C5 -173°; C2-N4-C5-S6 -157°; C9-N10-C11-O12 -169°; N10-C11-C13-C14 -84°; C11-C13-C14-N15 -61° | 4.60

CC(=O)N[C@@H]1S[C@H]2CCN(C(=O)CC(N)=O)C[C@@H]2[C@H]1OC(F)(F)F:

1: C1-C2-N4-C5 -174°; C2-N4-C5-S6 65°; C9-N10-C11-O12 162°; N10-C11-C13-C14 88°; C11-C13-C14-N15 60° | 0.00
2: C1-C2-N4-C5 173°; C2-N4-C5-S6 -107°; C9-N10-C11-O12 162°; N10-C11-C13-C14 87°; C11-C13-C14-N15 63° | 1.50
3: C1-C2-N4-C5 179°; C2-N4-C5-S6 -105°; C9-N10-C11-O12 -2°; N10-C11-C13-C14 -85°; C11-C13-C14-N15 -60° | 1.90
4: C1-C2-N4-C5 -173°; C2-N4-C5-S6 63°; C9-N10-C11-O12 -6°; N10-C11-C13-C14 87°; C11-C13-C14-N15 61° | 2.72
5: C1-C2-N4-C5 177°; C2-N4-C5-S6 -107°; C9-N10-C11-O12 174°; N10-C11-C13-C14 -174°; C11-C13-C14-N15 -10°; hydrogen bond N15-H···O12 1.88 Å | 3.05

CC(=O)N[C@@H]1SC[C@@H](C(F)(F)F)[C@@H]1S[C@H]1CCC[C@@H]1C(=O)O:

1: C1-C2-N4-C5 -179°; C2-N4-C5-S6 -142°; C7-C8-C9-F10 -166°; C8-C13-S14-C15 168°; C13-S14-C15-C16 173° | 0.00
2: C1-C2-N4-C5 179°; C2-N4-C5-S6 -138°; C7-C8-C9-F10 -165°; C8-C13-S14-C15 167°; C13-S14-C15-C16 -174° | 0.19
3: C1-C2-N4-C5 174°; C2-N4-C5-S6 -154°; C7-C8-C9-F10 177°; C8-C13-S14-C15 116°; C13-S14-C15-C16 -53° | 1.52
4: C1-C2-N4-C5 -173°; C2-N4-C5-S6 -142°; C7-C8-C9-F10 71°; C8-C13-S14-C15 137°; C13-S14-C15-C16 -66° | 2.49
5: C1-C2-N4-C5 -169°; C2-N4-C5-S6 -177°; C7-C8-C9-F10 59°; C8-C13-S14-C15 87°; C13-S14-C15-C16 82° | 3.02

CC(=O)N[C@@H]1SC[C@@H](C(F)(F)F)[C@H]1S[C@H]1CCC[C@H]1C(=O)O:

1: C1-C2-N4-C5 177°; C2-N4-C5-S6 -132°; C7-C8-C9-F10 172°; C8-C13-S14-C15 -109°; C13-S14-C15-C16 165°; hydrogen bond O22-H···O3 1.74 Å | 0.00
2: C1-C2-N4-C5 174°; C2-N4-C5-S6 -138°; C7-C8-C9-F10 173°; C8-C13-S14-C15 -107°; C13-S14-C15-C16 163°; hydrogen bond O22-H···O3 1.74 Å | 0.05
3: C1-C2-N4-C5 173°; C2-N4-C5-S6 -166°; C7-C8-C9-F10 -71°; C8-C13-S14-C15 -157°; C13-S14-C15-C16 162° | 3.04
4: C1-C2-N4-C5 174°; C2-N4-C5-S6 -174°; C7-C8-C9-F10 -67°; C8-C13-S14-C15 155°; C13-S14-C15-C16 -70°; hydrogen bond O22-H···O3 1.72 Å | 6.98
5: C1-C2-N4-C5 175°; C2-N4-C5-S6 -118°; C7-C8-C9-F10 -176°; C8-C13-S14-C15 -144°; C13-S14-C15-C16 89° | 7.48